**Calculated enthalpies of homolysis (isolated molecules, 298.15 K, ±2 kJ/mol)**

CC(=O)OC(O)C(=O)Cc1ccc(F)cc1

bond,radicals formed,enthalpy of homolysis (kJ/mol)
C-C,[CH3] (methyl radical) + O=[C]OC(O)C(=O)Cc1ccc(F)cc1,392
C-O,C[C]=O (acetyl radical) + [O]C(O)C(=O)Cc1ccc(F)cc1,401
C-O,CC([O])=O + O=C([CH]O)Cc1ccc(F)cc1,306
C-O,CC(=O)O[CH]C(=O)Cc1ccc(F)cc1 + [OH] (hydroxyl radical),383
C-C,CC(=O)O[CH]O + O=[C]Cc1ccc(F)cc1,338
C-C,CC(=O)OC(O)[C]=O + [CH2]c1ccc(F)cc1,311
C-C,[CH2]C(=O)C(O)OC(C)=O + Fc1cc[c]cc1,407
C-F,CC(=O)OC(O)C(=O)Cc1cc[c]cc1 + [F] (fluorine atom),526
C-H,[CH2]C(=O)OC(O)C(=O)Cc1ccc(F)cc1 + [H] (hydrogen atom),412
C-H,CC(=O)O[C](O)C(=O)Cc1ccc(F)cc1 + [H] (hydrogen atom),355
O-H,CC(=O)OC([O])C(=O)Cc1ccc(F)cc1 + [H] (hydrogen atom),433
C-H,CC(=O)OC(O)C(=O)[CH]c1ccc(F)cc1 + [H] (hydrogen atom),342
C-H,CC(=O)OC(O)C(=O)Cc1[c]cc(F)cc1 + [H] (hydrogen atom),472
C-H,CC(=O)OC(O)C(=O)Cc1c[c]c(F)cc1 + [H] (hydrogen atom),483

C#CC1CCCCC1=O

bond,radicals formed,enthalpy of homolysis (kJ/mol)
C-C,[C]#C + O=C1[CH]CCCC1,481
C-H,[C]#CC1CCCCC1=O + [H] (hydrogen atom),557
C-H,C#C[C]1CCCCC1=O + [H] (hydrogen atom),348
C-H,C#CC1[CH]CCCC1=O + [H] (hydrogen atom),419
C-H,C#CC1C[CH]CCC1=O + [H] (hydrogen atom),418
C-H,C#CC1CC[CH]CC1=O + [H] (hydrogen atom),414
C-H,C#CC1CCC[CH]C1=O + [H] (hydrogen atom),386

CC(C)CC(=O)CC(=O)N=[N+]=[N-]

bond,radicals formed,enthalpy of homolysis (kJ/mol)
C-C,[CH3] (methyl radical) + C[CH]CC(=O)CC(=O)N=[N+]=[N-],371
C-C,C[CH]C (isopropyl radical) + [CH2]C(=O)CC(=O)N=[N+]=[N-],346
C-C,[CH2]C(C)C + [N-]=[N+]=NC(=O)C[C]=O,357
C-C,CC(C)C[C]=O + [CH2]C(=O)N=[N+]=[N-],322
C-C,[CH2]C(=O)CC(C)C + [N-]=[N+]=N[C]=O,345
C-N,CC(C)CC(=O)C[C]=O + [N]=[N+]=[N-],325
C-H,[CH2]C(C)CC(=O)CC(=O)N=[N+]=[N-] + [H] (hydrogen atom),426
C-H,C[C](C)CC(=O)CC(=O)N=[N+]=[N-] + [H] (hydrogen atom),405
C-H,CC(C)[CH]C(=O)CC(=O)N=[N+]=[N-] + [H] (hydrogen atom),384
C-H,CC(C)CC(=O)[CH]C(=O)N=[N+]=[N-] + [H] (hydrogen atom),385